**Conformers, computed (isolated molecules, atoms numbered as in the SMILES, hydrogens last, from a machine-learned potential, ±0.004 eV)**

CP(C)CSSCc1ccco1:

{"conformer": "1", "shape": "C1-P2-C4-S5 -48°; P2-C4-S5-S6 -174°; C4-S5-S6-C7 89°; S5-S6-C7-C8 -58°; S6-C7-C8-C9 106°", "relative_energy_ev": 0.000}
{"conformer": "2", "shape": "C1-P2-C4-S5 -53°; P2-C4-S5-S6 -93°; C4-S5-S6-C7 -89°; S5-S6-C7-C8 59°; S6-C7-C8-C9 -105°", "relative_energy_ev": 0.023}
{"conformer": "3", "shape": "C1-P2-C4-S5 79°; P2-C4-S5-S6 -179°; C4-S5-S6-C7 89°; S5-S6-C7-C8 -59°; S6-C7-C8-C9 107°", "relative_energy_ev": 0.027}
{"conformer": "4", "shape": "C1-P2-C4-S5 -179°; P2-C4-S5-S6 170°; C4-S5-S6-C7 88°; S5-S6-C7-C8 -56°; S6-C7-C8-C9 106°", "relative_energy_ev": 0.038}
{"conformer": "5", "shape": "C1-P2-C4-S5 72°; P2-C4-S5-S6 80°; C4-S5-S6-C7 -86°; S5-S6-C7-C8 -48°; S6-C7-C8-C9 114°", "relative_energy_ev": 0.049}

NS(=O)(=O)[C@@H]1Cc2cncnc2C1:

{"conformer": "1", "shape": "H14-N1-S2-O3 2°; N1-S2-C5-C6 -179°", "relative_energy_ev": 0.000}
{"conformer": "2", "shape": "H14-N1-S2-O3 -5°; N1-S2-C5-C6 61°", "relative_energy_ev": 0.006}
{"conformer": "3", "shape": "H14-N1-S2-O3 132°; N1-S2-C5-C6 -61°", "relative_energy_ev": 0.009}
{"conformer": "4", "shape": "H14-N1-S2-O3 129°; N1-S2-C5-C6 62°", "relative_energy_ev": 0.015}
{"conformer": "5", "shape": "H14-N1-S2-O3 128°; N1-S2-C5-C6 180°", "relative_energy_ev": 0.023}

C[C@@H](Oc1cccnc1[Si](C)(C)C)C(=O)O:

{"conformer": "1", "shape": "C1-C2-O3-C4 -174°; C2-O3-C4-C5 6°; N8-C9-Si10-C11 121°; C1-C2-C14-O15 92°; C2-C14-O16-H33 178°", "relative_energy_ev": 0.000}
{"conformer": "2", "shape": "C1-C2-O3-C4 -171°; C2-O3-C4-C5 2°; N8-C9-Si10-C11 122°; C1-C2-C14-O15 -94°; C2-C14-O16-H33 -176°", "relative_energy_ev": 0.014}
{"conformer": "3", "shape": "C1-C2-O3-C4 -162°; C2-O3-C4-C5 -12°; N8-C9-Si10-C11 -2°; C1-C2-C14-O15 82°; C2-C14-O16-H33 -5°", "relative_energy_ev": 0.039}

CO[C@@H]1CCN(C#N)C[C@@H]1N(C)C:

{"conformer": "1", "shape": "C1-O2-C3-C4 -78°; C9-C10-N11-C12 79°", "relative_energy_ev": 0.000}
{"conformer": "2", "shape": "C1-O2-C3-C4 -75°; C9-C10-N11-C12 -160°", "relative_energy_ev": 0.018}
{"conformer": "3", "shape": "C1-O2-C3-C4 -77°; C9-C10-N11-C12 -64°", "relative_energy_ev": 0.024}
{"conformer": "4", "shape": "C1-O2-C3-C4 82°; C9-C10-N11-C12 -179°", "relative_energy_ev": 0.249}
{"conformer": "5", "shape": "C1-O2-C3-C4 -159°; C9-C10-N11-C12 68°", "relative_energy_ev": 0.273}